Computed vibrations (gas phase, harmonic)

O=CN[C@@H]1CC[C@@H](O)CC[C@H]2CCN[C@@H]21, C11H20N2O2:

Vibrational wavenumbers, cm⁻¹: 60, 76, 77, 124, 141, 174, 185, 228, 235, 252, 264, 290, 312, 348, 366, 402, 430, 445, 499, 556, 576, 611, 667, 688, 764, 785, 809, 820, 873, 890, 913, 937, 965, 974, 986, 1022, 1033, 1045, 1050, 1056, 1076, 1094, 1108, 1117, 1128, 1156, 1176, 1189, 1211, 1219, 1245, 1253, 1269, 1279, 1289, 1296, 1327, 1334, 1347, 1351, 1358, 1363, 1368, 1374, 1398, 1406, 1412, 1416, 1426, 1449, 1472, 1488, 1489, 1492, 1502, 1510, 1520, 1523, 1745, 2976, 2995, 2997, 3010, 3018, 3024, 3036, 3047, 3053, 3064, 3065, 3071, 3080, 3098, 3101, 3105, 3120, 3468, 3605, 3831
Zero-point energy: 197.1 kcal/mol
Entropy at 298.15 K (vibrations below 60 cm^-1 counted as 60): 493.5 J/(mol K)
Rotational constants (GHz): 0.605, 0.586, 0.334

O=CN[C@@H]1CC[C@H](O)CC[C@@H]2CCN[C@H]21, C11H20N2O2:

Vibrational wavenumbers, cm⁻¹: 55, 76, 94, 119, 137, 198, 208, 224, 250, 272, 290, 300, 303, 352, 376, 423, 428, 485, 493, 540, 560, 585, 616, 650, 781, 792, 838, 841, 872, 886, 913, 947, 952, 965, 990, 1016, 1029, 1033, 1045, 1067, 1078, 1109, 1114, 1124, 1133, 1144, 1157, 1167, 1193, 1225, 1230, 1238, 1268, 1269, 1293, 1305, 1327, 1334, 1341, 1353, 1358, 1371, 1376, 1385, 1391, 1399, 1400, 1416, 1418, 1451, 1471, 1488, 1494, 1500, 1504, 1511, 1514, 1528, 1752, 2983, 2990, 2992, 3013, 3014, 3030, 3043, 3047, 3049, 3054, 3060, 3073, 3092, 3096, 3101, 3114, 3120, 3456, 3611, 3836
Zero-point energy: 197.1 kcal/mol
Entropy at 298.15 K (vibrations below 60 cm^-1 counted as 60): 489.0 J/(mol K)
Rotational constants (GHz): 0.642, 0.551, 0.326

CONC(=O)NC(C)(C)C, C6H14N2O2:

Vibrational wavenumbers, cm⁻¹: 46, 65, 109, 146, 153, 208, 222, 260, 270, 286, 324, 348, 399, 406, 451, 462, 509, 542, 629, 696, 798, 822, 930, 941, 949, 969, 994, 1062, 1067, 1081, 1131, 1186, 1221, 1245, 1271, 1280, 1327, 1400, 1402, 1420, 1428, 1468, 1480, 1490, 1496, 1499, 1503, 1513, 1518, 1532, 1563, 1768, 3030, 3036, 3037, 3042, 3105, 3111, 3115, 3116, 3127, 3142, 3147, 3148, 3547, 3625
Zero-point energy: 131.0 kcal/mol
Entropy at 298.15 K (vibrations below 60 cm^-1 counted as 60): 445.4 J/(mol K)
Rotational constants (GHz): 2.110, 0.816, 0.693